**Proton affinities (computed, gas phase, 298.15 K, machine-learned potential, ±0.5 kcal/mol)**

COC1NC1Br

ion formed: atom, proton affinity (kcal/mol)
COC1[NH2+]C1Br: N, 211.7
C[OH+]C1NC1Br: O, 190.5

COC1NC1CF

COC1[NH2+]C1CF: N, 219.7
C[OH+]C1NC1CF: O, 195.2

COCC1NC1C(C)=O

COCC1[NH2+]C1C(C)=O: N, 226.2
C[OH+]CC1NC1C(C)=O: O, 215.3
COCC1NC1C(C)=[OH+]: O, 214.1

COCC1NC1CCl

COCC1[NH2+]C1CCl: N, 225.8

COCC1NC1N(C)C

COCC1NC1[NH+](C)C: N, 236.9

COCC1NC1[N+](=O)[O-]

COCC1[NH2+]C1[N+](=O)[O-]: N, 208.9
C[OH+]CC1NC1[N+](=O)[O-]: O, 199.7

CS(=O)(=O)C1NC1C=O

CS(=O)(=O)C1[NH2+]C1C=O: N, 204.9
CS(=O)(=[OH+])C1NC1C=O: O, 192.8
CS(=O)(=O)C1NC1C=[OH+]: O, 192.2

CS(=O)C1NC1[N+](=O)[O-]

CS(=[OH+])C1NC1[N+](=O)[O-]: O, 200.7
CS(=O)C1[NH2+]C1[N+](=O)[O-]: N, 200.0

CSC1NC1C

CSC1[NH2+]C1C: N, 221.9
C[SH+]C1NC1C: S, 200.5

CSC1NC1CO

CSC1[NH2+]C1CO: N, 224.8
C[SH+]C1NC1CO: S, 200.4

ClC1NC1C1CCC1

ClC1[NH2+]C1C1CCC1: N, 214.8

FC(F)(F)C1NC1Br

FC(F)(F)C1[NH2+]C1Br: N, 197.9